## Calculated isomers (isolated molecules, 298.15 K)

### C11H16FN3S (±0.3 kcal/mol)

{"isomer": "Cc1cc(CN(C)[C@H]2NC[C@H]2F)ncc1S", "relative_enthalpy_kcal_per_mol": 3.0}
{"isomer": "Cc1cc(CN(C)[C@H]2NC[C@@H]2F)ncc1S", "relative_enthalpy_kcal_per_mol": 0.0}

### C4H3BrF3NO (±0.5 kcal/mol)

{"isomer": "N#C[C@](O)(Br)CC(F)(F)F", "relative_enthalpy_kcal_per_mol": 3.3}
{"isomer": "O=C(CBr)/N=C/C(F)(F)F", "relative_enthalpy_kcal_per_mol": 7.7}
{"isomer": "N#C[C@H](Br)COC(F)(F)F", "relative_enthalpy_kcal_per_mol": 3.7}
{"isomer": "FC(F)(F)O/N=C/C=C\\Br", "relative_enthalpy_kcal_per_mol": 40.8}
{"isomer": "N#CC[C@H](Br)OC(F)(F)F", "relative_enthalpy_kcal_per_mol": 0.0}

### C10H11BrO (±0.5 kcal/mol)

{"isomer": "CC(=O)CCc1cccc(Br)c1", "relative_enthalpy_kcal_per_mol": 0.0}
{"isomer": "COc1c(Br)cccc1C1CC1", "relative_enthalpy_kcal_per_mol": 35.0}
{"isomer": "Brc1cccc(OCC2CC2)c1", "relative_enthalpy_kcal_per_mol": 31.8}
{"isomer": "BrCOc1cccc(C2CC2)c1", "relative_enthalpy_kcal_per_mol": 30.1}
{"isomer": "COc1cc(Br)cc(C2CC2)c1", "relative_enthalpy_kcal_per_mol": 31.1}

### C6H13NS (±0.18 kcal/mol)

{"isomer": "CS[C@H]1CC[C@H]1CN", "relative_enthalpy_kcal_per_mol": 0.5}
{"isomer": "CS[C@H]1CC[C@@H]1CN", "relative_enthalpy_kcal_per_mol": 0.0}